Reaction enthalpies from bond strengths, computed (gas phase, 298.15 K, bond dissociation enthalpies in kJ/mol, machine-learned potential, ±2 kJ/mol)

CSCOC(=O)c1cccc(F)c1 + water (O) → O=C(OCO)c1cccc(F)c1 + methanethiol (CS): ΔH 16.7 kJ/mol
  broken: C-S in CSCOC(=O)c1cccc(F)c1 301.0, O-H in water (O) 496.4
  formed: C-O in O=C(OCO)c1cccc(F)c1 420.4, S-H in methanethiol (CS) 360.3